## Calculated bond dissociation enthalpies (gas phase, 298.15 K, some bonds left out, ±2 kJ/mol)

### C#CC1CCCC2CCCCC12

bond: radicals formed, bond dissociation enthalpy (kJ/mol)
C-C: [C]#C + [CH]1CCCC2CCCCC12, 522
C-H: [C]#CC1CCCC2CCCCC12 + [H], 556
C-H: C#C[C]1CCCC2CCCCC12 + [H], 366
C-H: C#CC1[CH]CCC2CCCCC12 + [H], 418
C-H: C#CC1C[CH]CC2CCCCC12 + [H], 414
C-H: C#CC1CC[CH]C2CCCCC12 + [H], 416
C-H: C#CC1CCC[C]2CCCCC21 + [H], 409
C-H: C#CC1CCCC2[CH]CCCC12 + [H], 415
C-H: C#CC1CCCC2C[CH]CCC12 + [H], 414
C-H: C#CC1CCCC2CC[CH]CC12 + [H], 414
C-H: C#CC1CCCC2CCC[CH]C12 + [H], 416
C-H: C#CC1CCCC2CCCC[C]12 + [H], 413

### C=Cc1cnns1

C-C: [CH]=C + [c]1cnns1, 511
C-H: [CH]=Cc1cnns1 + [H], 468
C-H: C=Cc1[c]nns1 + [H], 488

### NCC1C=CCCC1c1ccc([N+](=O)[O-])cc1

C-N: [NH2] + [CH2]C1C=CCCC1c1ccc([N+](=O)[O-])cc1, 365
C-C: [CH2]N + O=[N+]([O-])c1ccc(C2[CH]C=CCC2)cc1, 283
C-C: NCC1[CH]CCC=C1 + O=[N+]([O-])c1cc[c]cc1, 435
N-H: [NH]CC1C=CCCC1c1ccc([N+](=O)[O-])cc1 + [H], 420
C-H: N[CH]C1C=CCCC1c1ccc([N+](=O)[O-])cc1 + [H], 386
C-H: NC[C]1C=CCCC1c1ccc([N+](=O)[O-])cc1 + [H], 350
C-H: NCC1[C]=CCCC1c1ccc([N+](=O)[O-])cc1 + [H], 457
C-H: NCC1C=[C]CCC1c1ccc([N+](=O)[O-])cc1 + [H], 458
C-H: NCC1C=C[CH]CC1c1ccc([N+](=O)[O-])cc1 + [H], 352
C-H: NCC1C=CC[CH]C1c1ccc([N+](=O)[O-])cc1 + [H], 413
C-H: NCC1C=CCC[C]1c1ccc([N+](=O)[O-])cc1 + [H], 365
C-H: NCC1C=CCCC1c1[c]cc([N+](=O)[O-])cc1 + [H], 471
C-H: NCC1C=CCCC1c1c[c]c([N+](=O)[O-])cc1 + [H], 482
C-N: NCC1C=CCCC1c1cc[c]cc1 + O=[N+][O-], 313

### NC(CO)C(=O)NCc1ccccc1

C-N: [NH2] + O=C([CH]CO)NCc1ccccc1, 355
C-C: N[CH]C(=O)NCc1ccccc1 + [CH2]O, 326
C-O: [CH2]C(N)C(=O)NCc1ccccc1 + [OH], 408
C-C: N[CH]CO + O=[C]NCc1ccccc1, 356
C-N: NC([C]=O)CO + [NH]Cc1ccccc1, 420
C-N: [NH]C(=O)C(N)CO + [CH2]c1ccccc1, 364
C-C: [CH2]NC(=O)C(N)CO + [c]1ccccc1, 400
N-H: [NH]C(CO)C(=O)NCc1ccccc1 + [H], 422
C-H: N[C](CO)C(=O)NCc1ccccc1 + [H], 365
C-H: NC([CH]O)C(=O)NCc1ccccc1 + [H], 398
O-H: NC(C[O])C(=O)NCc1ccccc1 + [H], 447
N-H: NC(CO)C(=O)[N]Cc1ccccc1 + [H], 462
C-H: NC(CO)C(=O)N[CH]c1ccccc1 + [H], 342
C-H: NC(CO)C(=O)NCc1[c]cccc1 + [H], 474
C-H: NC(CO)C(=O)NCc1c[c]ccc1 + [H], 471
C-H: NC(CO)C(=O)NCc1cc[c]cc1 + [H], 476

### CN(C)N1CCN(Cc2ccccc2)CC1

C-N: [CH3] + C[N]N1CCN(Cc2ccccc2)CC1, 267
N-N: C[N]C + c1ccc(CN2CC[N]CC2)cc1, 243
C-N: CN(C)N1CC[N]CC1 + [CH2]c1ccccc1, 294
C-C: [CH2]N1CCN(N(C)C)CC1 + [c]1ccccc1, 400
C-H: [CH2]N(C)N1CCN(Cc2ccccc2)CC1 + [H], 388
C-H: CN(C)N1[CH]CN(Cc2ccccc2)CC1 + [H], 389
C-H: CN(C)N1C[CH]N(Cc2ccccc2)CC1 + [H], 391
C-H: CN(C)N1CCN([CH]c2ccccc2)CC1 + [H], 354
C-H: CN(C)N1CCN(Cc2[c]cccc2)CC1 + [H], 471
C-H: CN(C)N1CCN(Cc2c[c]ccc2)CC1 + [H], 470
C-H: CN(C)N1CCN(Cc2cc[c]cc2)CC1 + [H], 472

### CCc1cscc1CC

C-C: [CH3] + [CH2]c1cscc1CC, 323
C-C: [CH2]C + CCc1[c]csc1, 437
C-H: [CH2]Cc1cscc1CC + [H], 423
C-H: C[CH]c1cscc1CC + [H], 363
C-H: CCc1[c]scc1CC + [H], 491